## Bonds broken and formed, computed (gas phase, 298.15 K, bond dissociation enthalpies in kcal/mol, ±0.6 kcal/mol)

CC(=O)c1cccc(C=CCCO)c1 + C -> CC=CCCO + CC(=O)c1ccccc1; broken C-C in CC(=O)c1cccc(C=CCCO)c1 116.8, C-H in C 104.7; formed C-C in CC=CCCO 101.9, C-H in CC(=O)c1ccccc1 112.7; ΔH 221.5 - 214.6 = 6.9 kcal/mol